**Computed conformers (isolated molecules, atoms numbered as in the SMILES, hydrogens last, machine-learned potential, ±0.4 kJ/mol)**

**FC(F)(F)[C@H]1CCC[C@@H]2SCCC[C@H]12**

conformer	shape	energy above the lowest (kJ/mol)
1	F1-C2-C5-C6 46°; C2 on C5 equatorial; S10 on C9 axial; C13 on C14 equatorial; C8 on C9 equatorial; C5 on C14 axial	0.0
2	F1-C2-C5-C6 172°	21.4
3	F1-C2-C5-C6 54°	27.6

**FC(F)(F)[C@H]1CCC[C@@H]2SCCC[C@@H]12**

conformer	shape	energy above the lowest (kJ/mol)
1	F1-C2-C5-C6 -58°	0.0
2	F1-C2-C5-C6 174°	2.4
3	F1-C2-C5-C6 172°	2.7
4	F1-C2-C5-C6 -176°	13.1
5	F1-C2-C5-C6 172°	20.4

**FC(F)(F)[C@H]1CCCC[C@H]1OC[C@H]1CCCc2nnsc21**

conformer	shape	energy above the lowest (kJ/mol)
1	F1-C2-C5-C6 71°; C9-C10-O11-C12 -79°; C10-O11-C12-C13 -176°; O11-C12-C13-C14 176°; C2 on C5 equatorial; O11 on C10 axial	0.0
2	F1-C2-C5-C6 -49°; C9-C10-O11-C12 -89°; C10-O11-C12-C13 -180°; O11-C12-C13-C14 58°; C2 on C5 equatorial; O11 on C10 axial	3.5
3	F1-C2-C5-C6 71°; C9-C10-O11-C12 -71°; C10-O11-C12-C13 -158°; O11-C12-C13-C14 -63°; C2 on C5 equatorial; O11 on C10 axial	5.4
4	F1-C2-C5-C6 -172°; C9-C10-O11-C12 -78°; C10-O11-C12-C13 -169°; O11-C12-C13-C14 -64°; C2 on C5 equatorial; O11 on C10 axial	6.1

**FC(F)(F)[C@H]1CCCC[C@H]1OC[C@@H]1CCCc2nnsc21**

conformer	shape	energy above the lowest (kJ/mol)
1	F1-C2-C5-C6 -56°; C9-C10-O11-C12 -129°; C10-O11-C12-C13 81°; O11-C12-C13-C14 -175°; C2 on C5 equatorial; O11 on C10 axial	0.0
2	F1-C2-C5-C6 -49°; C9-C10-O11-C12 -85°; C10-O11-C12-C13 180°; O11-C12-C13-C14 -64°; C2 on C5 equatorial; O11 on C10 axial	4.3
3	F1-C2-C5-C6 -56°; C9-C10-O11-C12 -121°; C10-O11-C12-C13 -174°; O11-C12-C13-C14 -58°; C2 on C5 equatorial; O11 on C10 axial	5.1
4	F1-C2-C5-C6 -170°; C9-C10-O11-C12 -59°; C10-O11-C12-C13 -163°; O11-C12-C13-C14 -166°; C2 on C5 equatorial; O11 on C10 axial	6.0
5	F1-C2-C5-C6 -73°; C9-C10-O11-C12 -70°; C10-O11-C12-C13 -162°; O11-C12-C13-C14 -175°; C2 on C5 axial; O11 on C10 equatorial	10.0